Conformers, calculated (gas phase, atoms numbered as in the SMILES, hydrogens last, machine-learned potential, ±0.1 kcal/mol):

N#C[C@H](C[N+](=O)[O-])c1ccccc1

conformer: shape | relative energy (kcal/mol)
- 1: C2-C3-C4-N5 174°; C3-C4-N5-O6 -50°; C2-C3-C8-C9 -143° | 0.00
- 2: C2-C3-C4-N5 64°; C3-C4-N5-O6 33°; C2-C3-C8-C9 -150° | 0.87
- 3: C2-C3-C4-N5 -74°; C3-C4-N5-O6 46°; C2-C3-C8-C9 -155° | 2.19

N#C[C@H](C[N+](=O)[O-])c1ccco1

- 1: C2-C3-C4-N5 172°; C3-C4-N5-O6 134°; C2-C3-C8-C9 -125° | 0.00
- 2: C2-C3-C4-N5 67°; C3-C4-N5-O6 -152°; C2-C3-C8-C9 5° | 0.10
- 3: C2-C3-C4-N5 167°; C3-C4-N5-O6 132°; C2-C3-C8-C9 3° | 0.40
- 4: C2-C3-C4-N5 64°; C3-C4-N5-O6 -150°; C2-C3-C8-C9 -118° | 0.91
- 5: C2-C3-C4-N5 -72°; C3-C4-N5-O6 -108°; C2-C3-C8-C9 -128° | 3.46